Computed proton affinities (gas phase, 298.15 K, from a machine-learned potential, ±1.9 kJ/mol)

**NNC1COC1**

ion formed: atom; proton affinity (kJ/mol)
- N[NH2+]C1COC1: N; 892
- [NH3+]NC1COC1: N; 891
- NNC1C[OH+]C1: O; 870

**O=CC=CC=CCO**

- OCC=CC=CC=[OH+]: O; 873
- O=CC=CC=CC[OH2+]: O; 816

**C#CCCC(=O)OOC**

- C#CCCC(=[OH+])OOC: O; 842

**OB(O)C1CN1**

- OB(O)C1C[NH2+]1: N; 927

**OC1CCN(S)CC1**

- OC1CC[NH+](S)CC1: N; 913
- [OH2+]C1CCN(S)CC1: O; 788
- OC1CCN([SH2+])CC1: S; 777

**CC12CCSC1OC2N**

- CC12CCSC1OC2[NH3+]: N; 887
- CC12CC[SH+]C1OC2N: S; 850

**CC(CCC=O)[N+](=O)[O-]**

- CC(CCC=[OH+])[N+](=O)[O-]: O; 821

**C=C(C)c1ccon1**

- C=C(C)c1cco[nH+]1: N; 877

**CSc1cc(F)n[nH]1**

- CSc1cc(F)[nH+][nH]1: N; 881
- C[SH+]c1cc(F)n[nH]1: S; 776